# Computed conformers (gas phase, atoms numbered as in the SMILES, hydrogens last, ±0.4 kJ/mol)

## Brc1c[nH]c(C2CC2)n1

| conformer | shape | relative energy (kJ/mol) |
| --- | --- | --- |
| 1 | N4-C5-C6-C7 146° | 0.0 |
| 2 | N4-C5-C6-C7 -36° | 7.4 |

## C#Cc1c[nH]c(C2CC2)n1

| conformer | shape | relative energy (kJ/mol) |
| --- | --- | --- |
| 1 | N5-C6-C7-C8 150° | 0.0 |
| 2 | N5-C6-C7-C8 35° | 7.0 |

## C#Cc1c[nH]c(O)n1

| conformer | shape | relative energy (kJ/mol) |
| --- | --- | --- |
| 1 | N5-C6-O7-H12 180° | 0.0 |
| 2 | N5-C6-O7-H12 0° | 28.5 |

## C#Cc1c[nH]c(S)n1

| conformer | shape | relative energy (kJ/mol) |
| --- | --- | --- |
| 1 | N5-C6-S7-H12 -179° | 0.0 |
| 2 | N5-C6-S7-H12 -1° | 6.6 |

## C#Cc1nc(C(=O)O)c[nH]1

| conformer | shape | relative energy (kJ/mol) |
| --- | --- | --- |
| 1 | N4-C5-C6-O7 180°; C5-C6-O8-H12 0°; hydrogen bond O8-H···N4 2.11 Å | 0.0 |
| 2 | N4-C5-C6-O7 -180°; C5-C6-O8-H12 -180° | 8.1 |
| 3 | N4-C5-C6-O7 0°; C5-C6-O8-H12 180° | 11.3 |

## C#Cc1nc(C(C)(C)C)c[nH]1

| conformer | shape | relative energy (kJ/mol) |
| --- | --- | --- |
| 1 | N4-C5-C6-C7 59° | 0.0 |
| 2 | N4-C5-C6-C7 1° | 8.0 |